Calculated positions (Å) and forces (kcal/mol/Å, ±0.2), a distorted molecule. Atoms in the order of the SMILES, hydrogens last

CC(=O)O[C@@H]1N[C@@H]1c1ccc(C)cc1

Energy above the relaxed shape: 33.3 kcal/mol

atom  x (Å)   y (Å)   z (Å)   Fx (kcal/mol/Å)  Fy (kcal/mol/Å)  Fz (kcal/mol/Å)
C1    -2.141  -2.167  0.895   42.3             -99.7            -60.1
C2    -1.365  -1.282  1.708   13.0             -20.0            35.3
O3    -0.442  -1.553  2.429   12.3             -4.0             -1.9
O4    -1.921  -0.111  1.644   -6.4             88.6             13.4
C5    -1.212  0.897   2.356   25.5             58.3             2.6
N6    -1.291  2.257   1.801   20.2             -93.0            -70.9
C7    0.050   1.500   1.719   -101.0           1.7              -10.7
C8    0.449   1.026   0.382   26.3             18.5             32.4
C9    -0.289  1.154   -0.765  3.3              -5.5             5.9
C10   0.193   0.621   -1.913  -9.6             -26.0            -77.2
C11   1.405   -0.073  -2.054  1.4              9.5              9.3
C12   1.880   -0.682  -3.383  57.9             90.3             37.1
C13   2.157   -0.121  -0.886  6.2              7.8              14.8
C14   1.717   0.488   0.333   10.1             -46.8            -49.1
H15   -3.168  -2.065  0.945   -46.8            9.3              16.2
H16   -1.947  -1.964  -0.189  5.3              -3.7             18.2
H17   -1.845  -3.274  1.099   -12.4            46.4             -9.0
H18   -1.261  0.910   3.443   -2.0             -20.4            -6.4
H19   -1.333  3.043   2.354   1.0              32.7             48.4
H20   0.787   1.868   2.343   31.8             7.1              28.4
H21   -1.231  1.612   -0.760  -25.5            13.5             4.1
H22   -0.436  0.629   -2.836  8.9              7.3              19.9
H23   2.818   -0.069  -3.773  -43.2            -24.9            17.2
H24   1.140   -0.590  -4.093  -35.6            -3.5             -36.5
H25   2.234   -1.636  -3.232  11.2             -53.0            3.2
H26   3.108   -0.639  -0.933  2.2              1.4              6.5
H27   2.291   0.269   1.212   3.6              8.2              8.6